Effects of one substituent, calculated (gas phase, 298.15 K, ±0.6 kcal/mol)

Bond dissociation enthalpy:

substituent: molecule | product | bond dissociation enthalpy (kcal/mol)
dimethylamino: CC(C)c1ccc(N(C)C)cc1 | CC(C)c1c[c]c(N(C)C)cc1 + [H] | 110.9
phenyl: CC(C)c1ccc(-c2ccccc2)cc1 | CC(C)c1c[c]c(-c2ccccc2)cc1 + [H] | 112.3
acetamido: CC(=O)Nc1ccc(C(C)C)cc1 | CC(=O)Nc1[c]cc(C(C)C)cc1 + [H] | 112.6
chloro: CC(C)c1ccc(Cl)cc1 | CC(C)c1c[c]c(Cl)cc1 + [H] | 114.2
methylsulfonyl: CC(C)c1ccc(S(C)(=O)=O)cc1 | CC(C)c1c[c]c(S(C)(=O)=O)cc1 + [H] | 114.3

substituent: molecule | product | bond dissociation enthalpy (kcal/mol)
benzyl: COC(=O)c1cccc(Cc2ccccc2)c1 | COC(=O)c1c[c]cc(Cc2ccccc2)c1 + [H] | 112.8
methyl: COC(=O)c1cccc(C)c1 | COC(=O)c1c[c]cc(C)c1 + [H] | 112.8
phenyl: COC(=O)c1cccc(-c2ccccc2)c1 | COC(=O)c1c[c]cc(-c2ccccc2)c1 + [H] | 112.9
acetoxy: COC(=O)c1cccc(OC(C)=O)c1 | COC(=O)c1c[c]cc(OC(C)=O)c1 + [H] | 113.2
nitro: COC(=O)c1cccc([N+](=O)[O-])c1 | COC(=O)c1c[c]cc([N+](=O)[O-])c1 + [H] | 113.8

Deprotonation enthalpy:

substituent: molecule | product | deprotonation enthalpy (kcal/mol)
cyano: N#CC(O)C(=O)OCS | N#CC([O-])C(=O)OCS | 347.6
formyl: O=CC(O)C(=O)OCS | O=CC([O-])C(=O)OCS | 354.5
methoxycarbonyl: COC(=O)C(O)C(=O)OCS | COC(=O)C([O-])C(=O)OCS | 358.1
amino: NC(O)C(=O)OCS | NC([O-])C(=O)OCS | 358.7
vinyl: C=CC(O)C(=O)OCS | C=CC([O-])C(=O)OCS | 362.5